Proton affinities, computed (gas phase, 298.15 K, ±0.03 eV):

**CC(Nc1oc(O)c(O)c1OCNc1csnn1)c1ccco1**

ion formed,atom,proton affinity (eV)
CC([NH2+]c1oc(O)c(O)c1OCNc1csnn1)c1ccco1,N,10.053
CC(Nc1oc(O)c(O)c1OCNc1csn[nH+]1)c1ccco1,N,9.910
CC(Nc1oc(O)c(O)c1OC[NH2+]c1csnn1)c1ccco1,N,9.554
CC(Nc1oc(O)c(O)c1OCNc1cs[nH+]n1)c1ccco1,N,9.322
CC(Nc1oc([OH2+])c(O)c1OCNc1csnn1)c1ccco1,O,8.311

**C[Si](C)(C)C(CN)Cc1ccc(N)cc1**

ion formed,atom,proton affinity (eV)
C[Si](C)(C)C(C[NH3+])Cc1ccc(N)cc1,N,10.202
C[Si](C)(C)C(CN)Cc1ccc([NH3+])cc1,N,9.339

**O=C(O)C(CCc1ccccc1)C1CC1**

ion formed,atom,proton affinity (eV)
OC(=[OH+])C(CCc1ccccc1)C1CC1,O,8.872

**COCC(O)C=CC(=O)C(F)F**

ion formed,atom,proton affinity (eV)
COCC(O)C=CC(=[OH+])C(F)F,O,8.880
C[OH+]CC(O)C=CC(=O)C(F)F,O,8.769

**CC(=O)c1cc(O)cc(N(C)C)c1**

ion formed,atom,proton affinity (eV)
CC(=O)c1cc(O)cc([NH+](C)C)c1,N,9.688
CC(=[OH+])c1cc(O)cc(N(C)C)c1,O,9.148
CC(=O)c1cc([OH2+])cc(N(C)C)c1,O,7.960

**Oc1cccc(C=CCF)c1**

ion formed,atom,proton affinity (eV)
[OH2+]c1cccc(C=CCF)c1,O,7.764